Calculated tautomers (gas phase, 298.15 K, ±1.2 to 3 kJ/mol):

{"tautomer_a": "C=C(O)OC1CC(Cc2ccccc2)=C(O)O1", "tautomer_b": "CC(=O)OC1CC(Cc2ccccc2)C(=O)O1", "delta_h_a_to_b_kj_per_mol": -202, "delta_g_a_to_b_kj_per_mol": -204, "b_at_equilibrium": ">99"}
{"tautomer_a": "C=C(O)OC1CC(Cc2ccccc2)C(=O)O1", "tautomer_b": "CC(=O)OC1CC(Cc2ccccc2)C(=O)O1", "delta_h_a_to_b_kj_per_mol": -105, "delta_g_a_to_b_kj_per_mol": -107, "b_at_equilibrium": ">99"}
{"tautomer_a": "CC(=O)OC1CC(Cc2ccccc2)=C(O)O1", "tautomer_b": "CC(=O)OC1CC(Cc2ccccc2)C(=O)O1", "delta_h_a_to_b_kj_per_mol": -96, "delta_g_a_to_b_kj_per_mol": -93, "b_at_equilibrium": ">99"}
{"tautomer_a": "COC(O)=C(C)CCCc1ccccc1", "tautomer_b": "COC(=O)C(C)CCCc1ccccc1", "delta_h_a_to_b_kj_per_mol": -109, "delta_g_a_to_b_kj_per_mol": -109, "b_at_equilibrium": ">99"}
{"tautomer_a": "OC(O)=C1OC2NCNC2S1", "tautomer_b": "O=C(O)C1OC2NCNC2S1", "delta_h_a_to_b_kj_per_mol": -102, "delta_g_a_to_b_kj_per_mol": -99, "b_at_equilibrium": ">99"}
{"tautomer_a": "C=C(O)Oc1ncc(SC)cn1", "tautomer_b": "CSc1cnc(OC(C)=O)nc1", "delta_h_a_to_b_kj_per_mol": -89, "delta_g_a_to_b_kj_per_mol": -93, "b_at_equilibrium": ">99"}
{"tautomer_a": "Clc1cc[nH]n1", "tautomer_b": "Clc1ccn[nH]1", "delta_h_a_to_b_kj_per_mol": 6, "delta_g_a_to_b_kj_per_mol": 6, "b_at_equilibrium": 10}
{"tautomer_a": "COCCC(O)=NCC1CO1", "tautomer_b": "COCCC(=O)NCC1CO1", "delta_h_a_to_b_kj_per_mol": -56, "delta_g_a_to_b_kj_per_mol": -58, "b_at_equilibrium": ">99"}
{"tautomer_a": "COCC=C(O)NCC1CO1", "tautomer_b": "COCCC(=O)NCC1CO1", "delta_h_a_to_b_kj_per_mol": -100, "delta_g_a_to_b_kj_per_mol": -100, "b_at_equilibrium": ">99"}